## Computed reaction energies (isolated molecules, 298.15 K, from a machine-learned potential, ±3 kJ/mol)

reaction	reaction enthalpy (kJ/mol)	ΔG (kJ/mol)	log10 K
CC(=O)CC(=O)Nc1cccc(O)c1 + hydrogen, [H][H] = CC(O)CC(=O)Nc1cccc(O)c1	-63.7	-25.1	4.4
CC(=O)CC(=O)Nc1cccc(O)c1 + hydroxylamine, NO = CC(CC(=O)Nc1cccc(O)c1)=NO + water, O	-48.9	-39.9	7.0
CC(=O)CC(=O)Nc1cccc(O)c1 + chlorine, ClCl = CC(=O)CC(=O)Nc1cc(O)cc(Cl)c1 + hydrogen chloride, Cl	-121.5	-120.7	21.2
CC(=O)CC(=O)Nc1cccc(O)c1 + chlorine, ClCl = CC(=O)CC(=O)Nc1cccc(O)c1Cl + hydrogen chloride, Cl	-122.5	-118.9	20.8
COc1coc(C(=O)O)n1 + nitric acid, O[N+](=O)[O-] = COc1nc(C(=O)O)oc1[N+](=O)[O-] + water, O	-86.7	-83.5	14.6
COc1coc(C(=O)O)n1 = COc1cocn1 + carbon dioxide, O=C=O	-36.0	-82.9	14.5
COc1coc(C(=O)O)n1 + chlorine, ClCl = O=C(O)c1nc(OCCl)co1 + hydrogen chloride, Cl	-122.2	-120.0	21.0
COc1coc(C(=O)O)n1 + methylamine, CN = CNC(=O)c1nc(OC)co1 + water, O	-45.9	-46.7	8.2
CC(=O)NCC(O)CCN = CC(=O)NCC(=O)CCN + hydrogen, [H][H]	68.1	28.3	-5.0
CC(=O)NCC(O)CCN = CC(=O)NCC=CCN + water, O	65.6	17.8	-3.1
CC(=O)NCC(O)CCN + water, O = acetic acid, CC(=O)O + NCCC(O)CN	28.8	23.8	-4.2
CC(=O)NCC(O)CCN + methane, C = CC(=O)NCC(C)O + ethylamine, CCN	23.1	14.0	-2.4
Fc1ccc(-c2ccc(OC(F)(F)F)o2)cc1 + chlorine, ClCl = Fc1ccc(-c2ccc(OC(F)(F)F)o2)c(Cl)c1 + hydrogen chloride, Cl	-112.1	-108.3	19.0
Fc1ccc(-c2ccc(OC(F)(F)F)o2)cc1 + nitric acid, O[N+](=O)[O-] = O=[N+]([O-])c1cc(F)ccc1-c1ccc(OC(F)(F)F)o1 + water, O	-95.5	-89.1	15.6
Fc1ccc(-c2ccc(OC(F)(F)F)o2)cc1 + nitric acid, O[N+](=O)[O-] = O=[N+]([O-])c1cc(-c2ccc(F)cc2)oc1OC(F)(F)F + water, O	-100.8	-94.4	16.5
Fc1ccc(-c2ccc(OC(F)(F)F)o2)cc1 + chlorine, ClCl = Fc1ccc(-c2oc(OC(F)(F)F)cc2Cl)cc1 + hydrogen chloride, Cl	-109.7	-106.9	18.7
OCc1nc2ccc(S)cc2[nH]1 = O=Cc1nc2ccc(S)cc2[nH]1 + hydrogen, [H][H]	65.0	30.0	-5.3
OCc1nc2ccc(S)cc2[nH]1 + methane, C = methanol, CO + Cc1nc2ccc(S)cc2[nH]1	18.7	8.6	-1.5
OCc1nc2ccc(S)cc2[nH]1 + chlorine, ClCl = OCc1nc2ccc(S)c(Cl)c2[nH]1 + hydrogen chloride, Cl	-124.6	-121.4	21.3
OCc1nc2ccc(S)cc2[nH]1 + nitric acid, O[N+](=O)[O-] = O=[N+]([O-])c1cc2nc(CO)[nH]c2cc1S + water, O	-115.8	-107.9	18.9
CN(C)CC(=O)N(C)CN + water, O = CN(C)CC(=O)O + CNCN	27.1	22.4	-3.9
CN(C)CC(=O)N(C)CN + chlorine, ClCl = CN(C)CC(=O)N(C)C(N)Cl + hydrogen chloride, Cl	-136.6	-132.7	23.2
CN(C)CC(=O)N(C)CN + methane, C = CC(=O)N(C)CN + trimethylamine, CN(C)C	12.7	5.1	-0.9
CN(C)CC(=O)N(C)CN + methane, C = CCN(C)C + CN(C=O)CN	26.8	16.5	-2.9